Enthalpies of isomers (calculated, isolated molecules, 298.15 K, ±0.011 eV)

C9H17NO2

isomer: ΔH relative to the lowest isomer listed (eV)
CC(=O)N[C@H]1CO[C@H](C(C)C)C1: 0.000
CC(=O)N[C@H]1CO[C@@H](C(C)C)C1: 0.001

C14H19F3O

CCO[C@]12CCCC[C@@H]1C[C@H](C#CC(F)(F)F)C2: 0.000
CCO[C@]12CCCC[C@H]1C[C@H](C#CC(F)(F)F)C2: 0.014
CCO[C@]12CCCC[C@@H]1C[C@@H](C#CC(F)(F)F)C2: 0.018
CCO[C@]12CCCC[C@H]1C[C@@H](C#CC(F)(F)F)C2: 0.046